Interaction energies of pyridine, c1ccncc1 and acetamide, CC(N)=O, N···H (computed, gas phase, molecules kept rigid in the shapes that they have in contact, zero with the same shapes far apart, ±0.004 eV)

distance (Å)	energy (eV)
1.64	-0.159
1.84	-0.303
2.04	-0.336
2.24	-0.318
2.44	-0.281
2.74	-0.221
3.04	-0.170
3.54	-0.110
4.04	-0.073
5.04	-0.038
6.04	-0.021
8.04	-0.010